A relaxed molecule, computed positions (Å). Atoms in the order of the SMILES, hydrogens last

CN(C=O)CCl

Bonds of each atom but hydrogen, with their lengths:
C1: N2 1.450, H7 1.090, H8 1.085, H9 1.088
N2: C1 1.450, C3 1.370, C5 1.411
C3: N2 1.370, O4 1.207, H10 1.100
O4: C3 1.207
C5: N2 1.411, Cl6 1.816, H11 1.085, H12 1.085
Cl6: C5 1.816

12
CN(C=O)CCl
C -0.485 0.502 -1.194
N 0.233 -0.056 -0.064
C 1.362 0.564 0.403
O 1.909 1.496 -0.134
C -0.419 -1.010 0.745
Cl -1.740 -0.292 1.764
H -1.370 1.040 -0.855
H 0.180 1.189 -1.706
H -0.785 -0.298 -1.868
H 1.740 0.097 1.324
H 0.281 -1.462 1.440
H -0.907 -1.768 0.142